Conformers of N#CC[C@H]1C[C@@H]1CCl (computed, gas phase, atoms numbered as in the SMILES, hydrogens last, ±0.4 kJ/mol):

| conformer | shape | relative energy (kJ/mol) |
| --- | --- | --- |
| 1 | C2-C3-C4-C5 -33°; C5-C6-C7-Cl8 -148° | 0.00 |
| 2 | C2-C3-C4-C5 83°; C5-C6-C7-Cl8 -150° | 1.85 |
| 3 | C2-C3-C4-C5 -153°; C5-C6-C7-Cl8 81° | 2.77 |
| 4 | C2-C3-C4-C5 -38°; C5-C6-C7-Cl8 -37° | 3.23 |
| 5 | C2-C3-C4-C5 84°; C5-C6-C7-Cl8 82° | 4.16 |